Computed conformers (isolated molecules, atoms numbered as in the SMILES, hydrogens last, from a machine-learned potential, ±0.004 eV)

CC(=O)O/C=C/C=C/C=C/c1ccc(C)cc1

| conformer | shape | relative energy (eV) |
| --- | --- | --- |
| 1 | C1-C2-O4-C5 -178°; C2-O4-C5-C6 -176°; C5-C6-C7-C8 -179°; C7-C8-C9-C10 -180°; C9-C10-C11-C12 -178° | 0.000 |
| 2 | C1-C2-O4-C5 178°; C2-O4-C5-C6 175°; C5-C6-C7-C8 -32°; C7-C8-C9-C10 179°; C9-C10-C11-C12 176° | 0.137 |
| 3 | C1-C2-O4-C5 179°; C2-O4-C5-C6 177°; C5-C6-C7-C8 180°; C7-C8-C9-C10 24°; C9-C10-C11-C12 9° | 0.140 |
| 4 | C1-C2-O4-C5 -178°; C2-O4-C5-C6 12°; C5-C6-C7-C8 -179°; C7-C8-C9-C10 -179°; C9-C10-C11-C12 5° | 0.146 |
| 5 | C1-C2-O4-C5 178°; C2-O4-C5-C6 174°; C5-C6-C7-C8 -34°; C7-C8-C9-C10 -30°; C9-C10-C11-C12 -14° | 0.271 |

CC(=O)O/C=C/C=C\C=C/c1ccc(C)cc1

| conformer | shape | relative energy (eV) |
| --- | --- | --- |
| 1 | C1-C2-O4-C5 -180°; C2-O4-C5-C6 -179°; C5-C6-C7-C8 -179°; C7-C8-C9-C10 -173°; C9-C10-C11-C12 -144° | 0.000 |
| 2 | C1-C2-O4-C5 -176°; C2-O4-C5-C6 148°; C5-C6-C7-C8 156°; C7-C8-C9-C10 -44°; C9-C10-C11-C12 -40° | 0.103 |
| 3 | C1-C2-O4-C5 -178°; C2-O4-C5-C6 178°; C5-C6-C7-C8 173°; C7-C8-C9-C10 -48°; C9-C10-C11-C12 147° | 0.112 |
| 4 | C1-C2-O4-C5 180°; C2-O4-C5-C6 -5°; C5-C6-C7-C8 -179°; C7-C8-C9-C10 -174°; C9-C10-C11-C12 -143° | 0.137 |

CC(=O)O/C=C/C=C\C=C\c1ccc(C)cc1

| conformer | shape | relative energy (eV) |
| --- | --- | --- |
| 1 | C1-C2-O4-C5 -179°; C2-O4-C5-C6 -179°; C5-C6-C7-C8 -180°; C7-C8-C9-C10 180°; C9-C10-C11-C12 178° | 0.000 |
| 2 | C1-C2-O4-C5 179°; C2-O4-C5-C6 179°; C5-C6-C7-C8 -180°; C7-C8-C9-C10 -180°; C9-C10-C11-C12 4° | 0.002 |
| 3 | C1-C2-O4-C5 -175°; C2-O4-C5-C6 -149°; C5-C6-C7-C8 -38°; C7-C8-C9-C10 171°; C9-C10-C11-C12 -167° | 0.118 |
| 4 | C1-C2-O4-C5 -180°; C2-O4-C5-C6 -5°; C5-C6-C7-C8 180°; C7-C8-C9-C10 180°; C9-C10-C11-C12 -175° | 0.131 |

CC(=O)O[C@H]1CO[C@H](Cc2ccccc2)C1

| conformer | shape | relative energy (eV) |
| --- | --- | --- |
| 1 | C1-C2-O4-C5 -179°; C2-O4-C5-C6 78°; O7-C8-C9-C10 -67°; C8-C9-C10-C11 -105° | 0.000 |
| 2 | C1-C2-O4-C5 -179°; C2-O4-C5-C6 73°; O7-C8-C9-C10 179°; C8-C9-C10-C11 102° | 0.002 |
| 3 | C1-C2-O4-C5 -179°; C2-O4-C5-C6 74°; O7-C8-C9-C10 179°; C8-C9-C10-C11 -81° | 0.003 |
| 4 | C1-C2-O4-C5 -180°; C2-O4-C5-C6 168°; O7-C8-C9-C10 -64°; C8-C9-C10-C11 -102° | 0.006 |
| 5 | C1-C2-O4-C5 -178°; C2-O4-C5-C6 173°; O7-C8-C9-C10 -65°; C8-C9-C10-C11 -96° | 0.031 |

CC(=O)O[C@H]1CO[C@@H](Cc2ccccc2)C1

| conformer | shape | relative energy (eV) |
| --- | --- | --- |
| 1 | C1-C2-O4-C5 176°; C2-O4-C5-C6 173°; O7-C8-C9-C10 66°; C8-C9-C10-C11 103° | 0.000 |
| 2 | C1-C2-O4-C5 178°; C2-O4-C5-C6 78°; O7-C8-C9-C10 65°; C8-C9-C10-C11 -76° | 0.029 |
| 3 | C1-C2-O4-C5 -180°; C2-O4-C5-C6 79°; O7-C8-C9-C10 -174°; C8-C9-C10-C11 -103° | 0.055 |
| 4 | C1-C2-O4-C5 -179°; C2-O4-C5-C6 80°; O7-C8-C9-C10 -175°; C8-C9-C10-C11 -105° | 0.056 |
| 5 | C1-C2-O4-C5 -180°; C2-O4-C5-C6 79°; O7-C8-C9-C10 -174°; C8-C9-C10-C11 73° | 0.056 |

C[S@](=O)[C@H](Br)CCOC(F)(F)F

| conformer | shape | relative energy (eV) |
| --- | --- | --- |
| 1 | C1-S2-C4-Br5 -73°; S2-C4-C6-C7 -176°; C4-C6-C7-O8 58°; C6-C7-O8-C9 178°; C7-O8-C9-F10 59° | 0.000 |
| 2 | C1-S2-C4-Br5 -72°; S2-C4-C6-C7 -174°; C4-C6-C7-O8 57°; C6-C7-O8-C9 103°; C7-O8-C9-F10 -55° | 0.040 |
| 3 | C1-S2-C4-Br5 -73°; S2-C4-C6-C7 74°; C4-C6-C7-O8 -63°; C6-C7-O8-C9 171°; C7-O8-C9-F10 58° | 0.083 |
| 4 | C1-S2-C4-Br5 -70°; S2-C4-C6-C7 -172°; C4-C6-C7-O8 175°; C6-C7-O8-C9 103°; C7-O8-C9-F10 -177° | 0.086 |
| 5 | C1-S2-C4-Br5 -69°; S2-C4-C6-C7 -72°; C4-C6-C7-O8 -166°; C6-C7-O8-C9 -176°; C7-O8-C9-F10 -178° | 0.087 |